Relaxed molecules, calculated positions (Å). Atoms in the order of the SMILES, hydrogens last

atom  x (Å)   y (Å)   z (Å)
C1    4.721   0.399   1.208
C2    3.503   0.591   0.427
C3    2.504   0.790   -0.222
C4    1.277   0.930   -1.011
C5    0.205   -0.022  -0.547
O6    0.620   -1.309  -0.332
C7    -1.077  0.317   -0.414
C8    -2.179  -0.612  -0.005
C9    -3.146  -0.843  -1.166
C10   -2.926  -0.052  1.204
H11   5.181   1.359   1.435
H12   5.443   -0.203  0.660
H13   4.502   -0.102  2.149
H14   1.513   0.720   -2.057
H15   0.902   1.950   -0.955
H16   1.565   -1.286  -0.148
H17   -1.344  1.344   -0.639
H18   -1.730  -1.567  0.269
H19   -2.630  -1.268  -2.026
H20   -3.949  -1.520  -0.875
H21   -3.599  0.101   -1.476
H22   -3.361  0.921   0.964
H23   -3.738  -0.716  1.501
H24   -2.259  0.077   2.054

Bonds of each atom but hydrogen, with their lengths:
C1: C2 1.460, H11 1.088, H12 1.088, H13 1.088
C2: C1 1.460, C3 1.208
C3: C2 1.208, C4 1.465
C4: C3 1.465, C5 1.507, H14 1.093, H15 1.088
C5: C4 1.507, O6 1.369, C7 1.333
O6: C5 1.369, H16 0.963
C7: C5 1.333, C8 1.498, H17 1.085
C8: C7 1.498, C9 1.529, C10 1.528, H18 1.090
C9: C8 1.529, H19 1.089, H20 1.090, H21 1.092
C10: C8 1.528, H22 1.092, H23 1.090, H24 1.088

Double bond: C5=C7
Triple bond: C2#C3

SMILES: CC#CC/C(O)=C/C(C)C

atom  x (Å)   y (Å)   z (Å)
C1    2.188   2.237   0.718
C2    2.275   0.916   0.888
C3    2.183   -0.084  -0.225
C4    0.971   -1.014  -0.126
C5    -0.393  -0.321  -0.234
O6    -0.670  0.480   0.907
C7    -0.405  0.541   -1.444
N8    -0.378  1.209   -2.388
C9    -1.516  -1.351  -0.342
C10   -2.916  -0.752  -0.316
O11   -3.326  -0.361  0.979
H12   2.044   2.666   -0.266
H13   2.266   2.918   1.553
H14   2.416   0.520   1.889
H15   3.079   -0.708  -0.212
H16   2.169   0.437   -1.183
H17   0.968   -1.544  0.828
H18   1.033   -1.760  -0.919
H19   0.049   1.113   1.018
H20   -1.373  -1.907  -1.270
H21   -1.412  -2.045  0.493
H22   -2.974  0.086   -1.019
H23   -3.630  -1.505  -0.644
H24   -2.647  0.232   1.314

Bonds of each atom but hydrogen, with their lengths:
C1: C2 1.335, H12 1.083, H13 1.080
C2: C1 1.335, C3 1.499, H14 1.086
C3: C2 1.499, C4 1.531, H15 1.092, H16 1.091
C4: C3 1.531, C5 1.534, H17 1.091, H18 1.091
C5: C4 1.534, O6 1.421, C7 1.486, C9 1.528
O6: C5 1.421, H19 0.964
C7: C5 1.486, N8 1.157
N8: C7 1.157
C9: C5 1.528, C10 1.523, H20 1.091, H21 1.091
C10: C9 1.523, O11 1.414, H22 1.095, H23 1.088
O11: C10 1.414, H24 0.962

Double bond: C1=C2
Triple bond: C7#N8

SMILES: C=CCC[C@@](O)(C#N)CCO

atom  x (Å)   y (Å)   z (Å)
C1    1.328   -3.012  -1.131
C2    0.727   -1.785  -0.493
O3    0.489   -1.725  0.704
N4    0.486   -0.743  -1.326
C5    -0.022  0.538   -0.861
C6    0.951   1.270   0.088
C7    0.054   1.982   1.095
C8    -1.065  0.955   1.316
C9    -2.235  1.513   1.987
N10   -3.164  1.973   2.501
C11   -1.368  0.444   -0.101
H12   2.382   -3.060  -0.860
H13   1.241   -3.016  -2.215
H14   0.838   -3.891  -0.721
H15   0.702   -0.850  -2.299
H16   -0.168  1.132   -1.762
H17   1.562   0.531   0.601
H18   1.610   1.949   -0.452
H19   0.567   2.248   2.017
H20   -0.370  2.892   0.667
H21   -0.679  0.127   1.910
H22   -1.760  -0.568  -0.092
H23   -2.103  1.095   -0.573

Bonds of each atom but hydrogen, with their lengths:
C1: C2 1.508, H12 1.089, H13 1.087, H14 1.087
C2: C1 1.508, O3 1.222, N4 1.356
O3: C2 1.222
N4: C2 1.356, C5 1.454, H15 1.002
C5: N4 1.454, C6 1.544, C11 1.549, H16 1.089
C6: C5 1.544, C7 1.525, H17 1.087, H18 1.089
C7: C6 1.525, C8 1.535, H19 1.088, H20 1.091
C8: C7 1.535, C9 1.460, C11 1.536, H21 1.090
C9: C8 1.460, N10 1.157
N10: C9 1.157
C11: C5 1.549, C8 1.536, H22 1.085, H23 1.089

Double bond: C2=O3
Triple bond: C9#N10

SMILES: CC(=O)N[C@@H]1CC[C@@H](C#N)C1

atom  x (Å)   y (Å)   z (Å)
C1    -3.243  0.767   -1.715
C2    -2.776  -0.168  -0.886
C3    -3.412  -0.458  0.441
C4    -1.579  -1.015  -1.241
C5    -0.513  -0.978  -0.157
O6    -0.353  -1.938  0.583
N7    0.216   0.167   -0.027
C8    0.104   1.334   -0.883
C9    1.153   0.293   1.068
N10   2.525   0.297   0.591
C11   2.911   -1.021  0.110
C12   3.415   0.728   1.655
H13   -2.770  0.961   -2.668
H14   -4.115  1.353   -1.463
H15   -4.278  0.179   0.607
H16   -2.703  -0.305  1.256
H17   -3.724  -1.501  0.496
H18   -1.877  -2.061  -1.298
H19   -1.181  -0.720  -2.211
H20   -0.255  1.064   -1.870
H21   -0.575  2.077   -0.461
H22   1.099   1.765   -0.985
H23   0.975   1.248   1.568
H24   0.953   -0.525  1.767
H25   2.225   -1.342  -0.671
H26   2.895   -1.775  0.909
H27   3.915   -0.969  -0.308
H28   4.437   0.758   1.279
H29   3.391   0.055   2.525
H30   3.140   1.729   1.983

Bonds of each atom but hydrogen, with their lengths:
C1: C2 1.334, H13 1.081, H14 1.080
C2: C1 1.334, C3 1.500, C4 1.509
C3: C2 1.500, H15 1.088, H16 1.091, H17 1.090
C4: C2 1.509, C5 1.521, H18 1.089, H19 1.089
C5: C4 1.521, O6 1.223, N7 1.364
O6: C5 1.223
N7: C5 1.364, C8 1.452, C9 1.447
C8: N7 1.452, H20 1.084, H21 1.091, H22 1.089
C9: N7 1.447, N10 1.453, H23 1.093, H24 1.094
N10: C9 1.453, C11 1.455, C12 1.453
C11: N10 1.455, H25 1.088, H26 1.099, H27 1.089
C12: N10 1.453, H28 1.089, H29 1.100, H30 1.089

Double bonds: C1=C2, C5=O6

SMILES: C=C(C)CC(=O)N(C)CN(C)C

atom  x (Å)   y (Å)   z (Å)
C1    -3.332  -0.708  -0.469
C2    -2.290  -0.216  -1.138
C3    -1.775  -0.835  -2.405
C4    -1.563  1.015   -0.674
O5    -2.178  1.543   0.482
C6    -0.082  0.751   -0.398
O7    0.438   2.003   0.029
C8    0.131   -0.327  0.664
C9    1.577   -0.478  1.010
C10   2.273   0.130   2.022
C11   3.663   -0.177  2.009
C12   4.001   -1.011  0.983
S13   2.635   -1.424  0.035
H14   -3.683  -0.238  0.436
H15   -3.853  -1.583  -0.833
H16   -1.671  -0.087  -3.193
H17   -2.451  -1.612  -2.755
H18   -0.790  -1.286  -2.262
H19   -1.600  1.757   -1.483
H20   -1.599  2.249   0.783
H21   0.408   0.449   -1.330
H22   1.315   1.850   0.396
H23   -0.282  -1.269  0.301
H24   -0.430  -0.048  1.557
H25   1.795   0.759   2.760
H26   4.374   0.199   2.729
H27   4.971   -1.412  0.742

Bonds of each atom but hydrogen, with their lengths:
C1: C2 1.332, H14 1.078, H15 1.081
C2: C1 1.332, C3 1.501, C4 1.503
C3: C2 1.501, H16 1.091, H17 1.088, H18 1.093
C4: C2 1.503, O5 1.412, C6 1.529, H19 1.098
O5: C4 1.412, H20 0.961
C6: C4 1.529, O7 1.421, C8 1.528, H21 1.095
O7: C6 1.421, H22 0.963
C8: C6 1.528, C9 1.494, H23 1.091, H24 1.091
C9: C8 1.494, C10 1.370, S13 1.722
C10: C9 1.370, C11 1.424, H25 1.081
C11: C10 1.424, C12 1.365, H26 1.079
C12: C11 1.365, S13 1.713, H27 1.077
S13: C9 1.722, C12 1.713

Double bond: C1=C2
Aromatic bonds: C9:C10, C9:S13, C10:C11, C11:C12, C12:S13

SMILES: C=C(C)[C@@H](O)[C@@H](O)Cc1cccs1

atom  x (Å)   y (Å)   z (Å)
C1    -3.499  0.268   0.017
S2    -2.159  0.830   1.062
O3    -2.347  0.220   2.394
C4    -0.787  -0.039  0.237
Br5   -1.072  -1.955  0.109
C6    0.473   0.264   1.028
C7    1.732   -0.260  0.383
O8    1.807   0.342   -0.923
C9    2.873   -0.013  -1.651
F10   2.933   -1.331  -1.864
F11   4.027   0.335   -1.069
F12   2.799   0.596   -2.821
H13   -3.605  -0.808  0.122
H14   -3.295  0.551   -1.014
H15   -4.389  0.778   0.376
H16   -0.730  0.340   -0.782
H17   0.376   -0.158  2.028
H18   0.551   1.349   1.129
H19   2.605   0.032   0.964
H20   1.706   -1.342  0.277

Bonds of each atom but hydrogen, with their lengths:
C1: S2 1.790, H13 1.086, H14 1.088, H15 1.087
S2: C1 1.790, O3 1.477, C4 1.822
O3: S2 1.477
C4: S2 1.822, Br5 1.941, C6 1.518, H16 1.089
Br5: C4 1.941
C6: C4 1.518, C7 1.509, H17 1.090, H18 1.092
C7: C6 1.509, O8 1.440, H19 1.089, H20 1.087
O8: C7 1.440, C9 1.339
C9: O8 1.339, F10 1.336, F11 1.338, F12 1.321
F10: C9 1.336
F11: C9 1.338
F12: C9 1.321

Double bond: S2=O3

SMILES: C[S@@](=O)[C@H](Br)CCOC(F)(F)F